Calculated deprotonation enthalpies (gas phase, 298.15 K, ±2 kJ/mol):

COC(=O)C(O)C=Cc1ccc(C#N)cc1:

ion formed,atom,deprotonation enthalpy (kJ/mol)
COC(=O)[C-](O)C=Cc1ccc(C#N)cc1,C,1389
COC(=O)C([O-])C=Cc1ccc(C#N)cc1,O,1493

COC(=O)C(O)C=Cc1ccncc1:

ion formed,atom,deprotonation enthalpy (kJ/mol)
COC(=O)[C-](O)C=Cc1ccncc1,C,1409
COC(=O)C([O-])C=Cc1ccncc1,O,1502

COC(=O)C=CC(O)Oc1ccccc1:

ion formed,atom,deprotonation enthalpy (kJ/mol)
COC(=O)C=CC([O-])Oc1ccccc1,O,1446

COC(=O)C=CC(O)S(C)(=O)=O:

ion formed,atom,deprotonation enthalpy (kJ/mol)
COC(=O)C=C[C-](O)S(C)(=O)=O,C,1417
COC(=O)C=CC([O-])S(C)(=O)=O,O,1426
[CH2-]S(=O)(=O)C(O)C=CC(=O)OC,C,1485

COC(=O)C=CC(O)c1ccccc1:

ion formed,atom,deprotonation enthalpy (kJ/mol)
COC(=O)C=CC([O-])c1ccccc1,O,1499

COC(O)C=CCN:

ion formed,atom,deprotonation enthalpy (kJ/mol)
COC([O-])C=CCN,O,1512

COC=CC(O)c1ccc(C(F)(F)F)cc1:

ion formed,atom,deprotonation enthalpy (kJ/mol)
COC=CC([O-])c1ccc(C(F)(F)F)cc1,O,1503

COC=CC(O)c1ccccc1:

ion formed,atom,deprotonation enthalpy (kJ/mol)
COC=CC([O-])c1ccccc1,O,1528

COCC(O)C=CP(C)C:

ion formed,atom,deprotonation enthalpy (kJ/mol)
COCC([O-])C=CP(C)C,O,1532

COc1ccc(C(O)C=CC(C)(C)C)cc1:

ion formed,atom,deprotonation enthalpy (kJ/mol)
COc1ccc(C([O-])C=CC(C)(C)C)cc1,O,1531

COc1ccc(C=CC(C)O)cc1:

ion formed,atom,deprotonation enthalpy (kJ/mol)
COc1ccc(C=CC(C)[O-])cc1,O,1548